Tautomers, calculated (gas phase, 298.15 K, machine-learned potential, ±1.5 kJ/mol)

tautomer A: tautomer B | ΔH (A to B) (kJ/mol) | ΔG (A to B) (kJ/mol) | B at equilibrium (%)
- C#CC(O)C(=O)C=N: C#CC(=O)C(=O)CN | -22 | -25 | >99
- C#CC(=O)C(O)=CN: C#CC(=O)C(=O)CN | 40 | 35 | <1
- C#CC(O)=C(O)C=N: C#CC(=O)C(=O)CN | 10 | 3 | 25
- C#CC(=O)C(O)C=N: C#CC(=O)C(=O)CN | -12 | -17 | >99
- NC(O)=CC(=O)CF: NC(=O)CC(=O)CF | -5 | -9 | 98
- N=C(O)CC(O)=CF: NC(=O)CC(=O)CF | -88 | -91 | >99
- NC(O)=CC(O)=CF: NC(=O)CC(=O)CF | -107 | -110 | >99
- N=C(O)CC(=O)CF: NC(=O)CC(=O)CF | -58 | -59 | >99
- CCC(C)(C)C=[N+]([O-])O: CCC(C)(C)C[N+](=O)[O-] | -51 | -49 | >99
- C=NC(O)=C[SiH3]: C=NC(=O)C[SiH3] | -49 | -52 | >99
- O=CC(=O)CF: O=C=C(O)CF | 59 | 59 | <1
- O=CC(O)=CF: O=C=C(O)CF | 61 | 58 | <1
- CC(=N)C1CC1: C=C(N)C1CC1 | 25 | 26 | <1
- CC(N)=C1CC1: C=C(N)C1CC1 | -35 | -33 | >99
- C=C(O)NC#CC1CS1: CC(=O)NC#CC1CS1 | -97 | -96 | >99
- CC(O)=NC#CC1CS1: CC(=O)NC#CC1CS1 | -23 | -25 | >99
- CC(O)=C1CC=C(O)N1: CC(=O)C1CCC(=O)N1 | -142 | -143 | >99
- C=C(O)C1CCC(O)=N1: CC(=O)C1CCC(=O)N1 | -88 | -93 | >99
- C=C(O)C1CC=C(O)N1: CC(=O)C1CCC(=O)N1 | -148 | -152 | >99
- CC(=O)C1CCC(O)=N1: CC(=O)C1CCC(=O)N1 | -43 | -44 | >99